Enthalpies of isomers, computed (gas phase, 298.15 K):

**C11H16NOP (±0.03 eV)**

isomer: enthalpy above the lowest of these (eV)
COc1ccc([C@H]2N[C@@H]2P(C)C)cc1: 0.960
CP(C)CO/C=C\c1ccc(N)cc1: 0.336
CP(C)[C@H](O)/C=C/c1ccc(N)cc1: 0.000
Cc1ccc(C/C(=N\O)P(C)C)cc1: 0.895
CP(C)/C=C/[C@H](O)c1ccc(N)cc1: 0.044
CP(C)/C=C/OCc1ccc(N)cc1: 0.275

**C5H7NO (±0.007 eV)**

C=C/C=N\C(C)=O: 0.079
C=C/C=N/C(C)=O: 0.000

**C7H9NO4 (±0.01 eV)**

NC(=O)[C@H](C=O)/C=C\CC(=O)O: 0.049
NC(=O)[C@H](C=O)/C=C/CC(=O)O: 0.000

**C12H13ClO (±0.01 eV)**

C=C(C)C/C(O)=C\c1ccc(Cl)cc1: 0.098
C=C(C)C/C(O)=C/c1ccc(Cl)cc1: 0.000

**C14H21N5O4 (±0.014 eV)**

CC(C)(C)[C@H]1C[C@@H](/C=N/O)C[C@@H]1C(=O)Nc1cnn(C(=O)O)n1: 0.000
CC(C)(C)[C@H]1C[C@H](/C=N\O)C[C@@H]1C(=O)Nc1cnn(C(=O)O)n1: 0.114
CC(C)(C)[C@H]1C[C@H](/C=N/O)C[C@H]1C(=O)Nc1cnn(C(=O)O)n1: 0.117
CC(C)(C)[C@H]1C[C@H](/C=N\O)C[C@H]1C(=O)Nc1cnn(C(=O)O)n1: 0.236

**C7H15BN2O5 (±0.011 eV)**

O/N=C\OB(O)[C@]1(NO)CCCCCO1: 0.000
O/N=C/OB(O)[C@]1(NO)CCCCCO1: 0.093